Calculated tautomeric equilibria (gas phase, 298.15 K, machine-learned potential, ±0.5 kcal/mol)

tautomer A,tautomer B,ΔH (A to B) (kcal/mol),ΔG (A to B) (kcal/mol)
COc1ccc(=S)[nH]n1,COc1ccc(S)nn1,3.9,3.5
NC(=O)C=C(O)OCC(F)(F)F,NC(=O)CC(=O)OCC(F)(F)F,-9.2,-9.2
N=C(O)C=C(O)OCC(F)(F)F,NC(=O)CC(=O)OCC(F)(F)F,-24.2,-25.2
N=C(O)CC(=O)OCC(F)(F)F,NC(=O)CC(=O)OCC(F)(F)F,-12.8,-12.9
NC(O)=CC(=O)OCC(F)(F)F,NC(=O)CC(=O)OCC(F)(F)F,-5.6,-6.4
C=C(O)C(C#N)CCN,CC(=O)C(C#N)CCN,-11.0,-12.0
CC(O)=C(C#N)CCN,CC(=O)C(C#N)CCN,-0.8,-1.1
CP(C)C(Cc1cccs1)N=O,CP(C)C(Cc1cccs1)=NO,-15.4,-14.8
CC(C)COC(O)=CC(C)(C)C,CC(C)COC(=O)CC(C)(C)C,-26.9,-26.5
CC(C)(C)C1=C(O)OC1,CC(C)(C)C1COC1=O,-33.6,-33.0